Conformers, calculated (isolated molecules, atoms numbered as in the SMILES, hydrogens last, from a machine-learned potential, ±0.1 kcal/mol):

**O=C(CCF)[C@@H](O)[N+](=O)[O-]**

conformer  shape                                                                                                                      ΔE (kcal/mol)
1          O1-C2-C3-C4 138°; C2-C3-C4-F5 -52°; O1-C2-C6-O7 -10°; C2-C6-O7-H16 19°; C2-C6-N8-O9 82°; hydrogen bond O7-H···O1 2.03 Å    0.00
2          O1-C2-C3-C4 82°; C2-C3-C4-F5 60°; O1-C2-C6-O7 -11°; C2-C6-O7-H16 22°; C2-C6-N8-O9 -92°; hydrogen bond O7-H···O1 2.06 Å     0.08
3          O1-C2-C3-C4 -2°; C2-C3-C4-F5 180°; O1-C2-C6-O7 -12°; C2-C6-O7-H16 23°; C2-C6-N8-O9 86°; hydrogen bond O7-H···O1 2.06 Å     0.41
4          O1-C2-C3-C4 -20°; C2-C3-C4-F5 -69°; O1-C2-C6-O7 -11°; C2-C6-O7-H16 22°; C2-C6-N8-O9 -91°; hydrogen bond O7-H···O1 2.05 Å   0.48
5          O1-C2-C3-C4 -85°; C2-C3-C4-F5 -62°; O1-C2-C6-O7 -116°; C2-C6-O7-H16 87°; C2-C6-N8-O9 80°; hydrogen bond O7-H···O10 2.06 Å  3.02

**O=C(CCF)[C@@H](O)c1ccccc1**

conformer  shape                                                                                                                   ΔE (kcal/mol)
1          O1-C2-C3-C4 61°; C2-C3-C4-F5 65°; O1-C2-C6-O7 -2°; C2-C6-O7-H19 -3°; C2-C6-C8-C9 104°; hydrogen bond O7-H···O1 1.98 Å   0.00
2          O1-C2-C3-C4 9°; C2-C3-C4-F5 178°; O1-C2-C6-O7 1°; C2-C6-O7-H19 -5°; C2-C6-C8-C9 100°; hydrogen bond O7-H···O1 1.97 Å    0.07
3          O1-C2-C3-C4 3°; C2-C3-C4-F5 179°; O1-C2-C6-O7 -2°; C2-C6-O7-H19 -1°; C2-C6-C8-C9 99°; hydrogen bond O7-H···O1 1.97 Å    0.08
4          O1-C2-C3-C4 -36°; C2-C3-C4-F5 -69°; O1-C2-C6-O7 -6°; C2-C6-O7-H19 2°; C2-C6-C8-C9 109°; hydrogen bond O7-H···O1 1.98 Å  0.47
5          O1-C2-C3-C4 -31°; C2-C3-C4-F5 -70°; O1-C2-C6-O7 -7°; C2-C6-O7-H19 4°; C2-C6-C8-C9 -65°; hydrogen bond O7-H···O1 1.98 Å  0.47